Distorted molecules, computed positions (Å) and forces (kcal/mol/Å, ±0.2). Atoms in the order of the SMILES, hydrogens last

CN(C)C(=O)C=O:

Energy above the relaxed shape: 19.8 kcal/mol

atom x y z Fx Fy Fz
C1 0.790 1.509 0.378 75.6 -22.7 -3.9
N2 0.160 0.234 0.037 -116.7 122.7 -31.0
C3 -1.299 0.543 -0.454 57.4 -41.1 39.8
C4 0.709 -0.922 0.089 58.1 -37.2 46.6
O5 1.879 -1.033 0.534 -25.0 -22.4 -21.6
C6 -0.080 -2.246 -0.084 8.5 36.1 -1.8
O7 -1.256 -2.395 0.148 17.4 -7.9 -4.2
H8 1.824 1.156 0.714 -25.5 22.9 -10.6
H9 0.907 2.164 -0.534 -6.7 -17.2 22.5
H10 0.376 2.085 1.215 -12.3 -12.5 -8.1
H11 -1.855 0.810 0.446 -4.1 -4.3 -8.1
H12 -1.294 1.332 -1.163 6.3 14.6 -12.6
H13 -1.563 -0.393 -0.884 -25.4 -6.6 -7.0
H14 0.694 -2.960 -0.357 -7.5 -24.5 -0.1

CC#CC(=O)Cc1ccc(OC)cc1:

Energy above the relaxed shape: 6.7 kcal/mol

atom x y z Fx Fy Fz
C1 2.374 2.447 2.793 6.4 -7.0 -10.4
C2 2.181 2.245 1.359 6.7 7.9 33.8
C3 2.096 2.046 0.182 -17.5 -2.3 -37.6
C4 1.793 1.885 -1.243 24.3 -3.1 12.4
O5 2.704 1.731 -2.031 -2.7 0.7 -4.7
C6 0.352 1.861 -1.659 1.7 17.0 -15.2
C7 -0.324 0.663 -1.099 -14.9 -17.0 2.8
C8 -1.194 0.771 -0.013 1.9 -40.7 -7.0
C9 -1.804 -0.345 0.552 37.2 -20.4 -53.7
C10 -1.548 -1.617 -0.024 0.6 21.4 11.4
O11 -2.193 -2.639 0.610 6.4 -4.9 -10.1
C12 -1.933 -3.921 0.091 26.2 -35.0 26.1
C13 -0.671 -1.745 -1.120 -22.5 -21.2 16.8
C14 -0.100 -0.606 -1.641 14.3 16.9 -4.6
H15 1.776 1.743 3.333 -7.7 -11.0 8.0
H16 2.077 3.423 3.118 -3.0 13.9 -0.6
H17 3.411 2.290 3.067 3.4 0.1 0.0
H18 0.378 1.864 -2.768 -5.1 0.6 14.8
H19 -0.133 2.776 -1.284 2.5 -6.1 -5.1
H20 -1.411 1.695 0.405 -5.0 39.7 14.8
H21 -2.435 -0.298 1.373 -24.4 4.5 30.1
H22 -2.495 -4.661 0.712 9.0 18.5 -11.1
H23 -2.245 -4.027 -0.936 -2.6 2.2 -9.2
H24 -0.820 -4.206 0.173 -34.7 12.5 -3.3
H25 -0.482 -2.734 -1.549 0.5 13.4 2.6
H26 0.588 -0.693 -2.472 -1.0 -0.7 -1.1